**Computed geometry of O=S(=O)(N[C@H](O)Cc1ccnnc1)[C@]1(OC(F)(F)F)OC[C@H]1S, C10H12F3N3O5S2 (gas phase, Å, at the energy minimum)**

35
C10H12F3N3O5S2
N 1.22 -4.51 1.70
N 2.20 -3.83 1.12
C 0.47 -2.51 2.79
F -1.64 -1.48 -3.17
H -0.24 -2.04 3.47
F 0.24 -0.90 -2.30
C -0.34 2.99 -2.19
S -3.07 2.66 -3.09
C 1.09 0.50 1.23
C 1.65 -0.32 2.39
O 1.87 0.22 0.11
O 0.09 1.74 -1.56
S -1.43 1.24 0.57
H -0.56 -0.79 0.85
H 2.71 -0.07 2.48
H 3.14 -2.04 0.83
H 1.11 1.56 1.49
H -2.41 1.90 -3.97
C -0.93 -0.46 -2.74
H 1.14 -0.01 3.31
O -1.65 0.15 -1.77
O -2.72 0.68 0.80
C -1.80 2.69 -1.83
F -0.69 0.35 -3.78
H 1.54 0.76 -0.62
C 2.32 -2.53 1.35
H -2.18 3.33 -1.04
C -1.23 1.38 -1.24
H -0.11 2.97 -3.25
O -1.04 2.52 1.06
N -0.32 0.17 1.04
H -0.39 -4.49 2.95
H 0.10 3.84 -1.70
C 0.38 -3.87 2.51
C 1.48 -1.79 2.19

Rotational constants (GHz): 0.401, 0.152, 0.133